**Heats of reaction (computed, isolated molecules, 298.15 K, ±0.03 eV)**

reaction	type	heat of reaction (eV)	ΔG (eV)
NCCOC(=O)C(O)F + water (O) -> ethanolamine (NCCO) + O=C(O)C(O)F	hydrolysis of the C(=O)-O bond	0.160	0.114
NCCOC(=O)C(O)F -> NCCOC(=O)C(=O)F + hydrogen ([H][H])	loss of hydrogen from the alcohol	0.695	0.305
NCCOC(=O)C(O)F + methane (C) -> ethylamine (CCN) + COC(=O)C(O)F	exchange of groups with methane	0.249	0.152
NCCOC(=O)C(O)F + chlorine (ClCl) -> NCC(Cl)OC(=O)C(O)F + hydrogen chloride (Cl)	chlorination of a saturated carbon	-1.305	-1.270
NCCOC(=O)C(O)F + chlorine (ClCl) -> NCCOC(=O)C(O)(F)Cl + hydrogen chloride (Cl)	chlorination of a saturated carbon	-1.209	-1.172
NCCOC(=O)C(O)F + methane (C) -> CC(O)F + NCCOC=O	exchange of groups with methane	0.127	0.033
FCC(Br)COC(F)(F)F + methane (C) -> CCOC(F)(F)F + FCCBr	exchange of groups with methane	0.131	0.003
FCC(Br)COC(F)(F)F -> FC=CCOC(F)(F)F + hydrogen bromide (Br)	loss of hydrogen bromide	0.717	0.226
FCC(Br)COC(F)(F)F + ammonia (N) -> NC(CF)COC(F)(F)F + hydrogen bromide (Br)	exchange of bromine for amino	0.073	0.085
FCC(Br)COC(F)(F)F + chlorine (ClCl) -> FCC(Cl)(Br)COC(F)(F)F + hydrogen chloride (Cl)	chlorination of a saturated carbon	-1.111	-1.073
FCC(Br)COC(F)(F)F -> FCC=COC(F)(F)F + hydrogen bromide (Br)	loss of hydrogen bromide	0.732	0.229
FCC(Br)COC(F)(F)F + hydrogen chloride (Cl) -> FCC(Cl)COC(F)(F)F + hydrogen bromide (Br)	exchange of bromine for chlorine	0.090	0.084
FCC(Br)COC(F)(F)F + methane (C) -> CC(Br)COC(F)(F)F + fluoromethane (CF)	exchange of groups with methane	0.148	0.078
FCC(Br)COC(F)(F)F + chlorine (ClCl) -> FC(Cl)C(Br)COC(F)(F)F + hydrogen chloride (Cl)	chlorination of a saturated carbon	-1.236	-1.202